Geometry (calculated, isolated molecules, Å, at the energy minimum):

52
C19H30ClNS
C 1.862 2.400 -0.796
C -1.179 -0.439 -1.458
H -0.807 -3.304 1.543
H -1.499 -1.179 2.592
C 1.855 2.259 0.774
H -0.265 4.373 1.848
H 0.632 2.307 2.555
H 1.187 -3.606 3.040
H -0.230 -3.576 -0.902
H -1.984 1.526 2.240
C 0.059 -1.806 0.282
H -1.586 -0.413 0.630
C 1.269 -3.169 2.045
H -2.499 4.039 0.561
N -0.228 0.623 -1.351
C -0.050 -2.516 1.640
C 0.492 -2.751 -0.840
S -0.181 4.436 -1.897
C -1.906 3.302 1.092
H -2.046 -1.912 -0.175
C 0.475 2.896 -1.123
H 2.612 3.128 -1.099
H -0.480 -2.069 3.713
H 0.816 -1.018 0.379
C -0.565 1.843 -1.273
H -1.521 -2.157 -2.674
H 2.069 1.450 -1.282
C -0.431 3.576 1.117
H 1.131 4.526 0.046
H 2.294 1.300 1.050
H 1.051 -2.582 -4.259
Cl -2.880 0.118 -1.869
C -0.492 -1.562 2.748
H 0.224 -3.858 -3.366
C -1.267 -1.148 -0.108
C 0.971 -3.067 -3.286
C 0.199 4.021 -0.187
H 1.347 -1.293 -2.145
H 1.460 -3.197 -0.611
C 0.581 -2.070 -2.204
H 1.571 -3.960 1.361
H 1.931 -3.533 -3.060
H 2.506 3.026 1.196
H -0.665 -0.852 -3.497
C -2.525 2.284 1.689
H 0.190 -0.710 2.811
H -0.091 1.439 1.220
C -0.743 -1.398 -2.556
H 2.068 -2.424 2.074
H -1.599 2.172 -1.347
H -3.599 2.185 1.640
C 0.466 2.339 1.477
SMILES: C=C[C@H]1CCC[C@]2(/C=N/[C@@]3(Cl)C[C@H](C)C[C@H](C(C)C)C3)S[C@@H]12

40
C15H22O3
C -1.316 -1.106 2.133
H 0.416 -2.332 1.800
C 2.791 0.585 -2.531
H -2.447 1.405 1.621
H 1.153 1.885 -3.035
H -1.599 3.047 0.120
H -1.052 1.875 2.586
C -0.654 -2.379 1.577
O 1.814 1.480 -0.160
O 3.192 -0.539 -2.366
H 5.481 2.270 -2.993
H -0.319 -3.432 -0.272
H -1.052 -3.255 2.092
H -3.162 -0.973 4.168
C -2.813 -1.202 2.102
C -0.516 1.331 -0.702
H 0.045 2.861 0.723
H -2.043 -0.123 -0.359
H 0.309 0.133 1.526
H -4.663 -1.210 3.116
O 3.580 1.635 -2.786
H 0.780 -1.256 -0.576
H -1.021 -0.992 3.180
H -1.892 -2.673 -0.167
C -1.357 1.467 1.623
C -0.306 -1.318 -0.700
C -3.588 -1.124 3.184
H 5.216 0.581 -3.513
C 0.966 1.296 -1.004
H 5.269 0.971 -1.785
H -0.500 -1.445 -1.767
H -1.045 1.566 -1.627
C -0.772 0.090 1.345
C -0.967 -0.056 -0.163
C 1.346 0.988 -2.446
C -0.833 -2.532 0.067
C 4.981 1.336 -2.767
C -0.857 2.319 0.441
H -3.288 -1.354 1.138
H 0.722 0.181 -2.825
SMILES: C=C[C@H]1CCC[C@H]2[C@H]1CC[C@H]2C(=O)CC(=O)OC